## Computed electron affinities of radicals (isolated molecules, 298.15 K, from a machine-learned potential, ±2 kJ/mol)

radical: anion | electron affinity (kJ/mol)
- C[N+]([O-])=C[CH]C#N: C[N+]([O-])=C[CH-]C#N | 186.6
- [CH2]C(=O)c1ccncc1C=O: [CH2-]C(=O)c1ccncc1C=O | 265.3
- C#CNC(=S)[N]c1ccc(C#N)cc1: C#CNC(=S)[N-]c1ccc(C#N)cc1 | 352.1
- C#C[N]C(=S)Nc1ccc(C#N)cc1: C#C[N-]C(=S)Nc1ccc(C#N)cc1 | 356.5
- [C]#CNC(=S)Nc1ccc(C#N)cc1: [C-]#CNC(=S)Nc1ccc(C#N)cc1 | 358.8
- [C]#Cc1nc(CC)no1: [C-]#Cc1nc(CC)no1 | 389.4